Bonds broken and formed, calculated (isolated molecules, 298.15 K, bond dissociation enthalpies in kJ/mol, machine-learned potential, ±2 kJ/mol):

N#CCCc1ccco1 + Br → N#CC(Br)Cc1ccco1 + [H][H]; broken C-H in N#CCCc1ccco1 393.0, Br-H in Br 364.7; formed C-Br in N#CC(Br)Cc1ccco1 247.7, H-H in [H][H] 435.4; ΔH 757.7 - 683.1 = 74.6 kJ/mol